# Deprotonation enthalpies (calculated, gas phase, 298.15 K, ±0.5 kcal/mol)

## C1=CC(C2CC2)C=CN1

ion formed: atom; deprotonation enthalpy (kcal/mol)
- C1=CC(C2CC2)C=C[N-]1: N; 361.8

## OC#CCC1CCC1

- [O-]C#CCC1CCC1: O; 334.5